# Geometry and vibrations of O=[N+]([O-])[C@H]1[C@@H]([C@H](O)[C@H]2CCOCN2)CC[C@H]1[N+](=O)[O-], C10H17N3O6 (computed, isolated molecules, Å, at the energy minimum)

36
C10H17N3O6
C -0.5583 0.2381 -0.5522
H -0.2929 2.6364 -2.7927
C 2.2953 -1.2676 3.2086
C -1.7246 1.0504 -2.4314
O -1.8574 0.4315 -4.6783
C -1.5953 -0.2171 -1.5802
O -0.9932 -1.6477 0.7847
H 3.1961 -0.7165 2.8887
H 0.6893 2.0155 -0.7120
O -1.9761 -2.1484 -2.8057
H 1.9498 -2.2040 1.4459
H 1.8498 0.1336 0.8939
O -3.6912 0.9761 -3.6507
O 1.6009 -0.4918 4.1405
H -0.6076 -2.1672 1.5016
H 0.7255 1.3136 4.3415
N -2.4831 0.8055 -3.7016
C 1.2288 0.7475 3.5620
H 2.1339 1.2935 3.2644
O 0.0625 -1.4073 -2.7277
H 2.5905 -2.1877 3.7053
C 0.0705 -0.8853 0.2460
H -2.5329 -0.5553 -1.1553
H 0.1384 1.0709 -3.4799
H -1.1412 0.8413 0.1492
C 0.3271 0.5337 2.3585
N -1.1256 -1.3596 -2.4367
H -0.6142 0.0907 2.6831
H 0.6715 -1.5053 -0.4309
C -0.3030 1.5632 -2.6182
H -2.3488 1.7440 -1.8743
C 0.4216 1.1509 -1.3171
N 1.4415 -1.5926 2.0761
C 1.0012 -0.3953 1.3550
H 0.1142 1.4990 1.8952
H 1.3368 0.6135 -1.5552

Vibrational wavenumbers, cm⁻¹: 35, 38, 46, 60, 80, 90, 122, 126, 154, 166, 215, 230, 254, 274, 292, 343, 357, 396, 420, 435, 455, 496, 516, 536, 569, 612, 654, 694, 729, 768, 772, 790, 809, 842, 867, 882, 895, 904, 953, 959, 986, 991, 1008, 1023, 1032, 1065, 1097, 1108, 1126, 1140, 1149, 1154, 1175, 1204, 1206, 1236, 1248, 1267, 1282, 1289, 1297, 1307, 1318, 1322, 1333, 1347, 1353, 1361, 1373, 1375, 1377, 1384, 1398, 1406, 1409, 1447, 1465, 1479, 1490, 1494, 1508, 1514, 1527, 1615, 1622, 2916, 2948, 2982, 2998, 3043, 3049, 3070, 3093, 3107, 3118, 3121, 3122, 3123, 3154, 3172, 3498, 3739
Zero-point energy: 186.4 kcal/mol
Entropy at 298.15 K (vibrations below 60 cm^-1 counted as 60): 562.9 J/(mol K)
Rotational constants (GHz): 0.965, 0.186, 0.176